Conformers, calculated (isolated molecules, atoms numbered as in the SMILES, hydrogens last, machine-learned potential, ±0.1 kcal/mol)

CCO[C@@]1([Si](C)(C)C)[C@@H](C(=O)N[C@@H]2CCCCN2)SC[C@H]2CS[C@@H]21:

| conformer | shape | relative energy (kcal/mol) |
| --- | --- | --- |
| 1 | C1-C2-O3-C4 -177°; C2-O3-C4-Si5 105°; O3-C4-Si5-C6 67°; C4-C9-C10-O11 70°; C9-C10-N12-C13 173°; O3 on C4 equatorial; Si5 on C4 axial; C10 on C9 axial; C22 on C21 equatorial; S23 on C24 equatorial; N12 on C13 equatorial; hydrogen bond N18-H···O11 2.27 Å | 0.00 |
| 2 | C1-C2-O3-C4 169°; C2-O3-C4-Si5 62°; O3-C4-Si5-C6 170°; C4-C9-C10-O11 -115°; C9-C10-N12-C13 -178°; hydrogen bond N12-H···O3 2.05 Å | 0.52 |
| 3 | C1-C2-O3-C4 171°; C2-O3-C4-Si5 62°; O3-C4-Si5-C6 41°; C4-C9-C10-O11 -109°; C9-C10-N12-C13 -177°; hydrogen bond N12-H···O3 2.12 Å | 0.61 |
| 4 | C1-C2-O3-C4 169°; C2-O3-C4-Si5 63°; O3-C4-Si5-C6 -80°; C4-C9-C10-O11 -118°; C9-C10-N12-C13 -174°; hydrogen bond N12-H···O3 1.97 Å | 2.83 |
| 5 | C1-C2-O3-C4 -178°; C2-O3-C4-Si5 77°; O3-C4-Si5-C6 -88°; C4-C9-C10-O11 74°; C9-C10-N12-C13 20°; O3 on C4 equatorial; Si5 on C4 axial; C10 on C9 axial; C22 on C21 equatorial; S23 on C24 equatorial; N12 on C13 equatorial | 5.94 |

CCO[C@@]1([Si](C)(C)C)[C@@H](C(=O)N[C@@H]2CCCCN2)SC[C@H]2CS[C@H]21:

| conformer | shape | relative energy (kcal/mol) |
| --- | --- | --- |
| 1 | C1-C2-O3-C4 166°; C2-O3-C4-Si5 -68°; O3-C4-Si5-C6 96°; C4-C9-C10-O11 -139°; C9-C10-N12-C13 178° | 0.00 |
| 2 | C1-C2-O3-C4 -175°; C2-O3-C4-Si5 71°; O3-C4-Si5-C6 143°; C4-C9-C10-O11 124°; C9-C10-N12-C13 174°; hydrogen bond N12-H···O3 1.93 Å | 5.40 |
| 3 | C1-C2-O3-C4 -171°; C2-O3-C4-Si5 -66°; O3-C4-Si5-C6 -149°; C4-C9-C10-O11 -136°; C9-C10-N12-C13 -177° | 7.28 |
| 4 | C1-C2-O3-C4 -168°; C2-O3-C4-Si5 -173°; O3-C4-Si5-C6 -153°; C4-C9-C10-O11 -129°; C9-C10-N12-C13 179° | 7.38 |
| 5 | C1-C2-O3-C4 167°; C2-O3-C4-Si5 37°; O3-C4-Si5-C6 -75°; C4-C9-C10-O11 -114°; C9-C10-N12-C13 -179°; hydrogen bond N12-H···O3 2.25 Å | 8.54 |

CCO[C@@]1([Si](C)(C)C)[C@@H](C(=O)N[C@H]2CCCCN2)SC[C@H]2CS[C@H]21:

| conformer | shape | relative energy (kcal/mol) |
| --- | --- | --- |
| 1 | C1-C2-O3-C4 171°; C2-O3-C4-Si5 34°; O3-C4-Si5-C6 48°; C4-C9-C10-O11 -110°; C9-C10-N12-C13 -180°; hydrogen bond N12-H···O3 2.25 Å | 0.00 |
| 2 | C1-C2-O3-C4 166°; C2-O3-C4-Si5 6°; O3-C4-Si5-C6 165°; C4-C9-C10-O11 -117°; C9-C10-N12-C13 168° | 0.65 |
| 3 | C1-C2-O3-C4 -176°; C2-O3-C4-Si5 93°; O3-C4-Si5-C6 81°; C4-C9-C10-O11 132°; C9-C10-N12-C13 168°; hydrogen bond N12-H···O3 1.91 Å | 3.00 |
| 4 | C1-C2-O3-C4 166°; C2-O3-C4-Si5 -69°; O3-C4-Si5-C6 -142°; C4-C9-C10-O11 -142°; C9-C10-N12-C13 174° | 3.05 |
| 5 | C1-C2-O3-C4 111°; C2-O3-C4-Si5 -6°; O3-C4-Si5-C6 -167°; C4-C9-C10-O11 -133°; C9-C10-N12-C13 164°; hydrogen bond N12-H···O3 2.17 Å | 3.73 |

CCO[C@@]1([Si](C)(C)C)CNOC1:

| conformer | shape | relative energy (kcal/mol) |
| --- | --- | --- |
| 1 | C1-C2-O3-C4 -163°; C2-O3-C4-Si5 94°; O3-C4-Si5-C6 -179° | 0.00 |
| 2 | C1-C2-O3-C4 157°; C2-O3-C4-Si5 -83°; O3-C4-Si5-C6 177° | 0.46 |
| 3 | C1-C2-O3-C4 -172°; C2-O3-C4-Si5 -169°; O3-C4-Si5-C6 -173° | 0.99 |
| 4 | C1-C2-O3-C4 176°; C2-O3-C4-Si5 171°; O3-C4-Si5-C6 177° | 1.28 |
| 5 | C1-C2-O3-C4 70°; C2-O3-C4-Si5 43°; O3-C4-Si5-C6 -73° | 2.09 |

CCO[C@@]12[C@H](C=O)CC[C@H](C(C)=O)[C@@H]1C[C@@H](S(N)(=O)=O)C[C@@H]2O:

| conformer | shape | relative energy (kcal/mol) |
| --- | --- | --- |
| 1 | C1-C2-O3-C4 -170°; C2-O3-C4-C5 73°; C4-C5-C6-O7 -115°; C9-C10-C11-C12 40°; C15-C16-S17-N18 -44°; O3 on C4 axial; C22 on C4 equatorial; C6 on C5 axial; C11 on C10 equatorial; C15 on C14 axial; O3 on C4 equatorial; C5 on C4 axial; C10 on C14 equatorial; S17 on C16 axial; O23 on C22 equatorial; hydrogen bond N18-H···O13 2.18 Å | 0.00 |
| 2 | C1-C2-O3-C4 -172°; C2-O3-C4-C5 -166°; C4-C5-C6-O7 -108°; C9-C10-C11-C12 30°; C15-C16-S17-N18 55°; O3 on C4 axial; C22 on C4 equatorial; C6 on C5 axial; C11 on C10 equatorial; C15 on C14 axial; O3 on C4 equatorial; C5 on C4 axial; C10 on C14 equatorial; S17 on C16 axial; O23 on C22 equatorial | 1.66 |
| 3 | C1-C2-O3-C4 78°; C2-O3-C4-C5 145°; C4-C5-C6-O7 76°; C9-C10-C11-C12 42°; C15-C16-S17-N18 -44°; O3 on C4 axial; C22 on C4 equatorial; C6 on C5 axial; C11 on C10 equatorial; C15 on C14 axial; O3 on C4 equatorial; C5 on C4 axial; C10 on C14 equatorial; S17 on C16 axial; O23 on C22 equatorial; hydrogen bond N18-H···O13 2.23 Å; hydrogen bond O23-H···O7 2.13 Å | 2.33 |
| 4 | C1-C2-O3-C4 172°; C2-O3-C4-C5 52°; C4-C5-C6-O7 -39°; C9-C10-C11-C12 44°; C15-C16-S17-N18 57°; hydrogen bond N18-H···O13 2.25 Å; hydrogen bond O23-H···O7 1.90 Å | 2.63 |
| 5 | C1-C2-O3-C4 178°; C2-O3-C4-C5 56°; C4-C5-C6-O7 122°; C9-C10-C11-C12 90°; C15-C16-S17-N18 -64°; O3 on C4 equatorial; C22 on C4 axial; C6 on C5 equatorial; C11 on C10 axial; C15 on C14 equatorial; O3 on C4 axial; C5 on C4 equatorial; C10 on C14 axial; S17 on C16 equatorial; O23 on C22 axial; hydrogen bond O23-H···O13 1.75 Å | 2.92 |

CCO[C@@]12[C@H](C=O)CC[C@H](C(C)=O)[C@H]1C[C@H](S(N)(=O)=O)C[C@@H]2O:

| conformer | shape | relative energy (kcal/mol) |
| --- | --- | --- |
| 1 | C1-C2-O3-C4 178°; C2-O3-C4-C5 54°; C4-C5-C6-O7 -71°; C9-C10-C11-C12 -79°; C15-C16-S17-N18 175°; O3 on C4 axial; C22 on C4 equatorial; C6 on C5 axial; C11 on C10 equatorial; C15 on C14 equatorial; O3 on C4 axial; C5 on C4 equatorial; C10 on C14 equatorial; S17 on C16 axial; O23 on C22 axial; hydrogen bond O23-H···O20 1.82 Å | 0.00 |
| 2 | C1-C2-O3-C4 176°; C2-O3-C4-C5 58°; C4-C5-C6-O7 -83°; C9-C10-C11-C12 79°; C15-C16-S17-N18 -55°; O3 on C4 axial; C22 on C4 equatorial; C6 on C5 axial; C11 on C10 equatorial; C15 on C14 equatorial; O3 on C4 axial; C5 on C4 equatorial; C10 on C14 equatorial; S17 on C16 axial; O23 on C22 axial | 0.54 |
| 3 | C1-C2-O3-C4 171°; C2-O3-C4-C5 62°; C4-C5-C6-O7 -129°; C9-C10-C11-C12 85°; C15-C16-S17-N18 -60°; hydrogen bond N18-H···O13 2.11 Å | 1.80 |
| 4 | C1-C2-O3-C4 162°; C2-O3-C4-C5 59°; C4-C5-C6-O7 16°; C9-C10-C11-C12 -63°; C15-C16-S17-N18 -59°; hydrogen bond O23-H···O7 2.11 Å | 4.45 |
| 5 | C1-C2-O3-C4 166°; C2-O3-C4-C5 49°; C4-C5-C6-O7 142°; C9-C10-C11-C12 108°; C15-C16-S17-N18 173° | 6.90 |